Electron affinities of radicals (calculated, isolated molecules, 298.15 K, ±0.6 kcal/mol)

radical: anion | electron affinity (kcal/mol)
[O]c1ccc2ccc(C3CC3)cc2n1: [O-]c1ccc2ccc(C3CC3)cc2n1 | 67.5
[C]#CCOc1cccc(OC)c1: [C-]#CCOc1cccc(OC)c1 | 80.1